Geometry of C#CC[C@]1(N(C)C)[C@H]2N[C@H]2CCC[C@]1(OCC)N(C)c1ccoc1, C19H29N3O2 (calculated, isolated molecules, Å, at the energy minimum):

53
C#CC[C@]1(N(C)C)[C@H]2N[C@H]2CCC[C@]1(OCC)N(C)c1ccoc1 C19H29N3O2
H -2.7316 -0.6752 -1.7281
H -1.0947 -2.3878 -2.3090
O -0.8921 0.2418 -1.4472
H 1.1244 2.5082 -1.9458
H -2.9656 -1.8092 -0.0703
H 2.9561 2.3737 -0.5197
C -0.4625 -2.7901 -1.5376
N 0.9540 2.0268 0.1399
H 1.0561 -3.1378 1.3692
H -2.7973 -0.9702 1.4768
H -1.5036 -0.5492 3.0168
C 4.2596 -0.4715 -0.4608
H 0.8398 -1.0951 3.3243
H 2.7821 1.9975 1.2036
C -0.8165 0.2948 3.0685
C -2.2077 0.2524 -1.9704
C 0.3614 -3.8581 -1.6458
C -0.7032 0.1394 -0.0265
C 0.8224 0.5492 0.1613
C 2.3203 2.5001 0.3663
H -2.2218 -2.6161 1.3061
H 1.5819 0.5610 -1.8716
H -0.4634 2.1883 2.1815
H 5.2902 -0.6331 -0.2642
H 2.2696 3.5653 0.5931
C -1.2612 1.4483 2.1822
H 0.5838 -4.5397 -2.4457
C 0.5757 -0.1949 2.7760
N 1.6132 0.8295 2.6694
H -2.7876 1.0811 -1.5554
H -2.6372 0.7607 0.6600
C -0.2818 -2.2871 -0.1977
H -3.0652 0.4148 -3.9348
C -2.0807 0.4053 -3.4690
H 1.2757 -1.0401 -1.2960
H -1.5987 2.0605 0.1806
C 3.0932 -0.2688 -0.6948
H -0.8236 0.6377 4.1069
C 1.3214 -0.0251 1.5038
H -1.5702 1.3356 -3.7121
C 0.6224 -3.1143 0.3867
H -2.1402 1.9174 2.6292
C -1.6128 1.1216 0.7260
H 2.4760 0.5266 3.1057
H 0.5786 3.7875 -0.8648
H -0.5218 2.4867 -1.3251
C -2.3120 -1.6588 0.7952
H -1.5039 -0.4178 -3.8887
C 0.5014 2.7183 -1.0643
O 1.0312 -4.0744 -0.4819
C 1.6764 -0.0779 -0.9961
H 2.0451 -0.8130 1.3409
N -0.9551 -1.2248 0.4534

Rotational constants (GHz): 0.298, 0.252, 0.229